Geometry, calculated (isolated molecules, Å, at the energy minimum):

**O=[N+]([O-])[C@H]1C[C@H]2CC[C@@H]3C[C@@H](CS[C@H]4CCCSCC4)[C@H]3[C@@H]2N1, C17H28N2O2S2**

Rotational constants (GHz): 0.337, 0.131, 0.108

51
C17H28N2O2S2
C -3.76 1.65 0.02
N -1.12 -1.76 0.58
H 1.97 0.13 -2.01
C 3.00 -1.75 -1.72
C -1.40 0.68 -0.17
C -3.19 -0.76 0.56
O -0.52 -2.33 3.14
H 0.03 2.03 1.82
H -3.96 1.46 -1.04
C -4.13 0.41 0.86
H -4.08 0.66 1.92
H 1.30 2.70 0.82
H -0.16 -1.80 0.90
H -3.63 -1.86 2.38
C 3.57 1.37 -0.31
H 0.43 1.47 -1.16
H 5.28 2.01 -1.45
C 2.14 -0.59 -1.20
C 2.77 0.11 0.02
H 4.02 -0.80 -3.38
H -2.12 2.05 1.30
C 0.65 1.84 0.93
H -1.55 -0.10 1.82
H -1.68 0.36 -1.18
H 3.26 -2.39 -0.88
H 2.89 2.19 -0.55
H -3.28 -1.00 -0.51
N -1.49 -2.94 2.73
H -1.52 2.90 -1.57
H -4.12 -2.72 0.93
H 4.01 1.30 -2.44
H 4.82 -2.24 -2.75
H -1.93 -3.69 0.86
C -1.95 -2.69 1.28
C -3.36 -2.06 1.34
O -2.13 -3.76 3.36
H 4.12 1.66 0.59
H -1.06 3.77 -0.09
H -5.17 0.12 0.65
S 1.62 0.39 1.41
H 1.17 -0.98 -0.93
C -1.71 -0.44 0.78
C 4.53 1.21 -1.48
H 2.39 -2.35 -2.41
C -2.28 1.88 0.23
C -1.27 2.79 -0.51
C -0.21 1.66 -0.30
H 3.46 -0.60 0.48
H -4.36 2.51 0.33
S 5.46 -0.34 -1.54
C 4.27 -1.35 -2.46

**O=[N+]([O-])[C@H]1C[C@H]2CCC[C@H](O)N[C@@H]2CO1, C9H16N2O4**

Rotational constants (GHz): 1.442, 0.307, 0.270

31
C9H16N2O4
C 1.11 1.08 -0.81
H -1.47 -0.63 2.03
H 0.78 -0.60 3.05
H 2.47 0.09 1.41
H 0.74 2.95 -1.80
C 0.57 0.30 0.39
N -1.76 0.04 -0.56
O 2.84 -1.63 3.65
C -0.61 -0.61 0.05
H -0.55 1.68 -3.29
C -1.07 -1.35 1.30
C 0.16 2.17 -1.30
H -3.32 -0.38 -2.33
C -1.59 0.38 -1.96
H 1.36 0.38 -1.62
O 2.20 -3.31 2.43
C 1.05 -1.28 2.24
O -2.85 0.42 -2.60
C 1.65 -0.54 1.06
H 2.05 1.54 -0.50
H -1.73 2.48 -2.29
C -0.94 1.73 -2.27
H -2.06 0.85 -0.03
O -0.01 -2.10 1.87
H -0.98 -0.42 -2.39
H -0.26 -1.37 -0.66
H -0.29 2.64 -0.43
H -1.85 -2.06 1.05
H 0.21 1.03 1.12
N 2.11 -2.17 2.83
H 2.05 -1.28 0.36